Bond dissociation enthalpy by substituent (computed, gas phase, 298.15 K, ±0.5 kcal/mol)

substituent: molecule; product; bond dissociation enthalpy (kcal/mol)
- methylsulfonyl: CC(C)(C)CC(C)(C)S(C)(=O)=O; [CH2]C(C)(CC(C)(C)C)S(C)(=O)=O + [H]; 99.7
- bromo: CC(C)(C)CC(C)(C)Br; [CH2]C(C)(Br)CC(C)(C)C + [H]; 99.8
- tert-butyl: CC(C)(C)CC(C)(C)C(C)(C)C; [CH2]C(C)(CC(C)(C)C)C(C)(C)C + [H]; 100.1
- benzyl: CC(C)(C)CC(C)(C)Cc1ccccc1; [CH2]C(C)(Cc1ccccc1)CC(C)(C)C + [H]; 100.6
- carbamoyl: CC(C)(C)CC(C)(C)C(N)=O; [CH2]C(C)(CC(C)(C)C)C(N)=O + [H]; 100.6
- acetyl: CC(=O)C(C)(C)CC(C)(C)C; [CH2]C(C)(CC(C)(C)C)C(C)=O + [H]; 101.0
- methoxy: COC(C)(C)CC(C)(C)C; [CH2]C(C)(CC(C)(C)C)OC + [H]; 101.4
- formyl: CC(C)(C)CC(C)(C)C=O; [CH2]C(C)(C=O)CC(C)(C)C + [H]; 101.4
- acetoxy: CC(=O)OC(C)(C)CC(C)(C)C; [CH2]C(C)(CC(C)(C)C)OC(C)=O + [H]; 102.0
- fluoro: CC(C)(C)CC(C)(C)F; [CH2]C(C)(F)CC(C)(C)C + [H]; 102.1
- carboxy: CC(C)(C)CC(C)(C)C(=O)O; [CH2]C(C)(CC(C)(C)C)C(=O)O + [H]; 102.4
- amino: CC(C)(C)CC(C)(C)N; [CH2]C(C)(N)CC(C)(C)C + [H]; 102.7